## Computed bond strengths (isolated molecules, 298.15 K, ±0.5 kcal/mol)

### CC(=O)NCOCCC#N

bond: radicals formed; bond dissociation enthalpy (kcal/mol)
- C-C: [CH2]COCNC(C)=O + [C]#N; 123.0
- N-H: CC(=O)[N]COCCC#N + hydrogen atom ([H]); 110.9
- C-H: [CH2]C(=O)NCOCCC#N + hydrogen atom ([H]); 98.8
- C-N: acetyl radical (C[C]=O) + N#CCCOC[NH]; 98.6
- C-N: CC([NH])=O + [CH2]OCCC#N; 98.5
- C-H: CC(=O)N[CH]OCCC#N + hydrogen atom ([H]); 98.4
- C-H: CC(=O)NCO[CH]CC#N + hydrogen atom ([H]); 96.0
- C-H: CC(=O)NCOC[CH]C#N + hydrogen atom ([H]); 94.0
- C-C: methyl radical ([CH3]) + N#CCCOCN[C]=O; 90.5
- C-O: CC(=O)NC[O] + [CH2]CC#N; 89.3
- C-O: [CH2]NC(C)=O + N#CCC[O]; 85.4
- C-C: [CH2]OCNC(C)=O + [CH2]C#N; 83.8

### CC(=O)NCOCCN

- N-H: CC(=O)[N]COCCN + hydrogen atom ([H]); 107.7
- N-H: CC(=O)NCOCC[NH] + hydrogen atom ([H]); 100.3
- C-H: [CH2]C(=O)NCOCCN + hydrogen atom ([H]); 99.0
- C-N: acetyl radical (C[C]=O) + [NH]COCCN; 95.9
- C-N: CC([NH])=O + [CH2]OCCN; 95.1
- C-H: CC(=O)NCO[CH]CN + hydrogen atom ([H]); 95.0
- C-H: CC(=O)N[CH]OCCN + hydrogen atom ([H]); 94.6
- C-H: CC(=O)NCOC[CH]N + hydrogen atom ([H]); 93.4
- C-C: methyl radical ([CH3]) + NCCOCN[C]=O; 87.6
- C-O: CC(=O)NC[O] + [CH2]CN; 86.9
- C-N: [CH2]COCNC(C)=O + amino radical ([NH2]); 86.1
- C-O: [CH2]NC(C)=O + NCC[O]; 82.1
- C-C: [CH2]OCNC(C)=O + [CH2]N; 81.3

### CC(=O)NCOCCO

- N-H: CC(=O)[N]COCCO + hydrogen atom ([H]); 108.7
- O-H: CC(=O)NCOCC[O] + hydrogen atom ([H]); 107.0
- C-H: [CH2]C(=O)NCOCCO + hydrogen atom ([H]); 98.5
- C-N: acetyl radical (C[C]=O) + [NH]COCCO; 97.0
- C-H: CC(=O)NCO[CH]CO + hydrogen atom ([H]); 96.5
- C-N: CC([NH])=O + [CH2]OCCO; 96.2
- C-O: [CH2]COCNC(C)=O + hydroxyl radical ([OH]); 96.0
- C-H: CC(=O)N[CH]OCCO + hydrogen atom ([H]); 95.6
- C-H: CC(=O)NCOC[CH]O + hydrogen atom ([H]); 93.4
- C-C: methyl radical ([CH3]) + O=[C]NCOCCO; 88.7
- C-O: CC(=O)NC[O] + [CH2]CO; 88.2
- C-C: [CH2]OCNC(C)=O + [CH2]O; 87.0
- C-O: [CH2]NC(C)=O + [O]CCO; 83.3

### CC(=O)NCOCCc1ccccc1

- C-H: CC(=O)NCOCCc1[c]cccc1 + hydrogen atom ([H]); 113.0
- C-H: CC(=O)NCOCCc1cc[c]cc1 + hydrogen atom ([H]); 112.9
- C-H: CC(=O)NCOCCc1c[c]ccc1 + hydrogen atom ([H]); 112.4
- N-H: CC(=O)[N]COCCc1ccccc1 + hydrogen atom ([H]); 110.4
- C-C: [CH2]COCNC(C)=O + phenyl radical ([c]1ccccc1); 105.2
- C-N: acetyl radical (C[C]=O) + [NH]COCCc1ccccc1; 98.6
- C-H: [CH2]C(=O)NCOCCc1ccccc1 + hydrogen atom ([H]); 98.3
- C-N: CC([NH])=O + [CH2]OCCc1ccccc1; 97.7
- C-H: CC(=O)N[CH]OCCc1ccccc1 + hydrogen atom ([H]); 96.7
- C-H: CC(=O)NCO[CH]Cc1ccccc1 + hydrogen atom ([H]); 95.2
- C-H: CC(=O)NCOC[CH]c1ccccc1 + hydrogen atom ([H]); 89.5
- C-C: methyl radical ([CH3]) + O=[C]NCOCCc1ccccc1; 89.1
- C-O: CC(=O)NC[O] + [CH2]Cc1ccccc1; 89.1
- C-O: [CH2]NC(C)=O + [O]CCc1ccccc1; 84.6
- C-C: [CH2]OCNC(C)=O + benzyl radical ([CH2]c1ccccc1); 78.5

### CC(=O)NCOCF

- C-F: [CH2]OCNC(C)=O + fluorine atom ([F]); 117.0
- N-H: CC(=O)[N]COCF + hydrogen atom ([H]); 109.5
- C-H: CC(=O)NCO[CH]F + hydrogen atom ([H]); 100.5
- C-H: [CH2]C(=O)NCOCF + hydrogen atom ([H]); 98.5
- C-N: CC([NH])=O + [CH2]OCF; 97.0
- C-H: CC(=O)N[CH]OCF + hydrogen atom ([H]); 96.1
- C-N: acetyl radical (C[C]=O) + [NH]COCF; 96.0
- C-O: CC(=O)NC[O] + [CH2]F; 94.1
- C-C: methyl radical ([CH3]) + O=[C]NCOCF; 89.1
- C-O: [CH2]NC(C)=O + [O]CF; 80.4

### CC(=O)NCOCN

- N-H: CC(=O)[N]COCN + hydrogen atom ([H]); 109.4
- N-H: CC(=O)NCOC[NH] + hydrogen atom ([H]); 103.1
- C-H: [CH2]C(=O)NCOCN + hydrogen atom ([H]); 98.5
- C-N: acetyl radical (C[C]=O) + [NH]COCN; 97.2
- C-H: CC(=O)NCO[CH]N + hydrogen atom ([H]); 97.0
- C-N: CC([NH])=O + [CH2]OCN; 96.2
- C-H: CC(=O)N[CH]OCN + hydrogen atom ([H]); 95.4
- C-N: [CH2]OCNC(C)=O + amino radical ([NH2]); 90.5
- C-C: methyl radical ([CH3]) + NCOCN[C]=O; 89.2
- C-O: CC(=O)NC[O] + [CH2]N; 85.3
- C-O: [CH2]NC(C)=O + NC[O]; 83.0

### CC(=O)NCOCN(C)C

- N-H: CC(=O)[N]COCN(C)C + hydrogen atom ([H]); 108.7
- C-H: [CH2]C(=O)NCOCN(C)C + hydrogen atom ([H]); 98.3
- C-N: acetyl radical (C[C]=O) + CN(C)COC[NH]; 97.0
- C-N: CC([NH])=O + [CH2]OCN(C)C; 95.7
- C-H: CC(=O)N[CH]OCN(C)C + hydrogen atom ([H]); 94.6
- C-H: CC(=O)NCO[CH]N(C)C + hydrogen atom ([H]); 94.2
- C-H: [CH2]N(C)COCNC(C)=O + hydrogen atom ([H]); 93.6
- C-C: methyl radical ([CH3]) + CN(C)COCN[C]=O; 88.1
- C-N: [CH2]OCNC(C)=O + C[N]C; 82.4
- C-O: CC(=O)NC[O] + [CH2]N(C)C; 82.3
- C-O: [CH2]NC(C)=O + CN(C)C[O]; 82.2
- C-N: C[N]COCNC(C)=O + methyl radical ([CH3]); 80.2